# Conformers (calculated, isolated molecules, atoms numbered as in the SMILES, hydrogens last, ±0.4 kJ/mol)

## CC(=O)/C=C/N(C)CCc1ccccc1

conformer  shape                                                                                        energy above the lowest (kJ/mol)
1          C1-C2-C4-C5 1°; C4-C5-N6-C7 -7°; C5-N6-C8-C9 85°; N6-C8-C9-C10 -64°; C8-C9-C10-C11 97°       0.00
2          C1-C2-C4-C5 180°; C4-C5-N6-C7 2°; C5-N6-C8-C9 -72°; N6-C8-C9-C10 -56°; C8-C9-C10-C11 97°     0.22
3          C1-C2-C4-C5 -175°; C4-C5-N6-C7 -4°; C5-N6-C8-C9 91°; N6-C8-C9-C10 -58°; C8-C9-C10-C11 -74°   1.23
4          C1-C2-C4-C5 -179°; C4-C5-N6-C7 -6°; C5-N6-C8-C9 86°; N6-C8-C9-C10 -179°; C8-C9-C10-C11 -95°  3.30

## CC(=O)/C=C\N(C)CCc1ccccc1

conformer  shape                                                                                         energy above the lowest (kJ/mol)
1          C1-C2-C4-C5 180°; C4-C5-N6-C7 171°; C5-N6-C8-C9 113°; N6-C8-C9-C10 178°; C8-C9-C10-C11 -102°  0.00
2          C1-C2-C4-C5 -168°; C4-C5-N6-C7 18°; C5-N6-C8-C9 -95°; N6-C8-C9-C10 62°; C8-C9-C10-C11 84°     2.78
3          C1-C2-C4-C5 -169°; C4-C5-N6-C7 16°; C5-N6-C8-C9 106°; N6-C8-C9-C10 180°; C8-C9-C10-C11 92°    3.98
4          C1-C2-C4-C5 168°; C4-C5-N6-C7 -17°; C5-N6-C8-C9 74°; N6-C8-C9-C10 58°; C8-C9-C10-C11 85°      5.55
5          C1-C2-C4-C5 168°; C4-C5-N6-C7 -19°; C5-N6-C8-C9 89°; N6-C8-C9-C10 -179°; C8-C9-C10-C11 91°    7.17

## CC(=O)/C=C\N(C)CNC(C)=O

conformer  shape                                                                                                                          energy above the lowest (kJ/mol)
1          C1-C2-C4-C5 179°; C4-C5-N6-C7 166°; C5-N6-C8-N9 98°; N6-C8-N9-C10 92°; C8-N9-C10-C11 178°; hydrogen bond N9-H···O3 2.02 Å      0.00
2          C1-C2-C4-C5 180°; C4-C5-N6-C7 -165°; C5-N6-C8-N9 -97°; N6-C8-N9-C10 -91°; C8-N9-C10-C11 -180°; hydrogen bond N9-H···O3 2.02 Å  0.08
3          C1-C2-C4-C5 167°; C4-C5-N6-C7 -14°; C5-N6-C8-N9 -101°; N6-C8-N9-C10 -97°; C8-N9-C10-C11 174°                                   22.68
4          C1-C2-C4-C5 -166°; C4-C5-N6-C7 14°; C5-N6-C8-N9 104°; N6-C8-N9-C10 97°; C8-N9-C10-C11 -173°                                    22.71